Calculated conformers (isolated molecules, atoms numbered as in the SMILES, hydrogens last, from a machine-learned potential, ±0.004 eV):

**NC(=O)c1cccc(C(=O)NCCO)c1**

conformer	shape	energy above the lowest (eV)
1	H16-N1-C2-O3 9°; N1-C2-C4-C5 -18°; C7-C8-C9-O10 22°; C8-C9-N11-C12 -175°; C9-N11-C12-C13 -70°; hydrogen bond O14-H···O10 1.86 Å	0.000
2	H16-N1-C2-O3 -8°; N1-C2-C4-C5 -163°; C7-C8-C9-O10 157°; C8-C9-N11-C12 -174°; C9-N11-C12-C13 -69°; hydrogen bond O14-H···O10 1.87 Å	0.014
3	H16-N1-C2-O3 160°; N1-C2-C4-C5 -18°; C7-C8-C9-O10 19°; C8-C9-N11-C12 174°; C9-N11-C12-C13 -84°	0.045
4	H16-N1-C2-O3 -8°; N1-C2-C4-C5 -164°; C7-C8-C9-O10 158°; C8-C9-N11-C12 -179°; C9-N11-C12-C13 80°	0.063
5	H16-N1-C2-O3 -160°; N1-C2-C4-C5 17°; C7-C8-C9-O10 -18°; C8-C9-N11-C12 -176°; C9-N11-C12-C13 -165°	0.070

**O=C(CC1CCC1)[C@H](O)Cl**

conformer	shape	energy above the lowest (eV)
1	O1-C2-C3-C4 18°; C2-C3-C4-C5 67°; O1-C2-C8-O9 16°; C2-C8-O9-H21 -23°; hydrogen bond O9-H···O1 2.04 Å	0.000
2	O1-C2-C3-C4 -79°; C2-C3-C4-C5 -68°; O1-C2-C8-O9 13°; C2-C8-O9-H21 -21°; hydrogen bond O9-H···O1 2.04 Å	0.021
3	O1-C2-C3-C4 -93°; C2-C3-C4-C5 67°; O1-C2-C8-O9 15°; C2-C8-O9-H21 -22°; hydrogen bond O9-H···O1 2.03 Å	0.025
4	O1-C2-C3-C4 60°; C2-C3-C4-C5 -172°; O1-C2-C8-O9 11°; C2-C8-O9-H21 -20°; hydrogen bond O9-H···O1 2.02 Å	0.032
5	O1-C2-C3-C4 -79°; C2-C3-C4-C5 -47°; O1-C2-C8-O9 15°; C2-C8-O9-H21 -22°; hydrogen bond O9-H···O1 2.04 Å	0.046

**CS(=O)(=O)C/C=N\C[N+](=O)[O-]**

conformer	shape	energy above the lowest (eV)
1	C1-S2-C5-C6 -67°; S2-C5-C6-N7 140°; C6-N7-C8-N9 -88°; N7-C8-N9-O10 45°	0.000
2	C1-S2-C5-C6 -56°; S2-C5-C6-N7 -86°; C6-N7-C8-N9 -91°; N7-C8-N9-O10 49°	0.029
3	C1-S2-C5-C6 38°; S2-C5-C6-N7 75°; C6-N7-C8-N9 -114°; N7-C8-N9-O10 27°	0.050
4	C1-S2-C5-C6 176°; S2-C5-C6-N7 84°; C6-N7-C8-N9 130°; N7-C8-N9-O10 -58°	0.055

**OCCc1ccccc1O[C@H](OC(F)(F)F)C1CC1**

conformer	shape	energy above the lowest (eV)
1	H20-O1-C2-C3 -60°; O1-C2-C3-C4 62°; C2-C3-C4-C5 -98°; C8-C9-O10-C11 -68°; C9-O10-C11-O12 -74°	0.000
2	H20-O1-C2-C3 30°; O1-C2-C3-C4 -78°; C2-C3-C4-C5 -100°; C8-C9-O10-C11 -72°; C9-O10-C11-O12 -71°	0.029
3	H20-O1-C2-C3 62°; O1-C2-C3-C4 -180°; C2-C3-C4-C5 -101°; C8-C9-O10-C11 -70°; C9-O10-C11-O12 -73°	0.039
4	H20-O1-C2-C3 -61°; O1-C2-C3-C4 62°; C2-C3-C4-C5 -99°; C8-C9-O10-C11 -30°; C9-O10-C11-O12 -137°	0.053
5	H20-O1-C2-C3 -42°; O1-C2-C3-C4 83°; C2-C3-C4-C5 106°; C8-C9-O10-C11 67°; C9-O10-C11-O12 -151°	0.075